# Bonds broken and formed, calculated (gas phase, 298.15 K, bond dissociation enthalpies in kJ/mol, ±1.9 kJ/mol)

O=C(Cl)CO + chloromethane (CCl) -> COCC(=O)Cl + hydrogen chloride (Cl): ΔH 15 kJ/mol
  broken: O-H in O=C(Cl)CO 455, C-Cl in chloromethane (CCl) 350
  formed: O-C in COCC(=O)Cl 359, H-Cl in hydrogen chloride (Cl) 431

O=C(Cl)C[N+](=O)[O-] + hydrogen chloride (Cl) -> O=[N+]([O-])CCl + O=CCl: ΔH 57 kJ/mol
  broken: C-C in O=C(Cl)C[N+](=O)[O-] 331, Cl-H in hydrogen chloride (Cl) 431
  formed: C-Cl in O=[N+]([O-])CCl 323, C-H in O=CCl 382

O=C(F)CCCO + hydrogen peroxide (OO) -> O=C(F)CO + ethylene glycol (OCCO): ΔH -198 kJ/mol
  broken: C-C in O=C(F)CCCO 365, O-O in hydrogen peroxide (OO) 210
  formed: C-O in O=C(F)CO 373, C-O in ethylene glycol (OCCO) 400